Enthalpies of isomers (calculated, gas phase, 298.15 K)

**C11H18S (±0.2 kcal/mol)**

isomer: relative enthalpy (kcal/mol)
C1CC[C@@H]2[C@@H](C1)[C@@H]1CCCS[C@@H]21: 3.9
C1CC[C@@H]2[C@H](C1)[C@@H]1CCCS[C@H]21: 1.2
C1CC[C@@H]2[C@H](C1)[C@@H]1CCCS[C@@H]21: 0.0
C1CC[C@@H]2[C@@H](C1)[C@H]1CCCS[C@@H]21: 0.7

**C14H9F2N (±0.7 kcal/mol)**

N#Cc1ccc(-c2ccc(C(F)F)cc2)cc1: 0.1
N#Cc1ccc(-c2cccc(C(F)F)c2)cc1: 0.0

**C7H10O2S2 (±0.5 kcal/mol)**

C#CCCOC(=S)C[S@@](C)=O: 45.8
C#CCCSSCCC(=O)O: 0.0
C[S@@](=O)COCc1cccs1: 12.1
C#CCCSSCC(=O)OC: 12.3
COCSSCc1ccco1: 3.2

**C15H26N2O4S (±0.3 kcal/mol)**

O=S(=O)(NC1CCCC1)[C@@]12NC[C@@H]1O[C@H]1CCCC[C@H]1CO2: 1.2
O=S(=O)(NC1CCCC1)[C@@]12NC[C@@H]1O[C@@H]1CCCC[C@H]1CO2: 5.0
O=S(=O)(NC1CCCC1)[C@@]12NC[C@H]1O[C@@H]1CCCC[C@@H]1CO2: 11.6
O=S(=O)(NC1CCCC1)[C@@]12NC[C@@H]1O[C@@H]1CCCC[C@@H]1CO2: 0.0